## Calculated enthalpies of isomers (gas phase, 298.15 K, ±1.4 kJ/mol)

### C12H24N4O2

isomer,enthalpy above the lowest of these (kJ/mol)
CC(C)(C)[C@@]12CCNCN(C(N)=O)[C@@H]1NC[C@@H]2O,0.0
CC(C)(C)[C@@]12CCNCN(C(N)=O)[C@@H]1NC[C@H]2O,5.1
CC(C)(C)[C@@]12CCNCN(C(N)=O)[C@H]1NC[C@@H]2O,31.6
CC(C)(C)[C@@]12CCNCN(C(N)=O)[C@H]1NC[C@H]2O,45.4

### C6H9NO2S

isomer,enthalpy above the lowest of these (kJ/mol)
CC(=O)CC[C@@](O)(S)C#N,0.0
CS[C@@](O)(C#N)C[C@@H]1CO1,129.9
CC#CC(=N)CS(C)(=O)=O,173.7
C#CCCC(=N)S(C)(=O)=O,204.3
CC#CC/C(=N\O)[S@@](C)=O,355.6

### C3H7ClOS2

isomer,enthalpy above the lowest of these (kJ/mol)
COCSSCCl,0.0
C[S@@](=O)CSCCl,28.2